**Enthalpies of homolysis (calculated, gas phase, 298.15 K, from a machine-learned potential, ±0.02 eV)**

C1=CC(C2CO2)CCC1:

bond	radicals formed	enthalpy of homolysis (eV)
C-H	[C]1=CCCCC1C1CO1 + hydrogen atom, [H]	4.754
C-H	[C]1=CC(C2CO2)CCC1 + hydrogen atom, [H]	4.734
C-H	[CH]1OC1C1C=CCCC1 + hydrogen atom, [H]	4.498
C-H	C1=CC([C]2CO2)CCC1 + hydrogen atom, [H]	4.453
C-H	[CH]1CCC=CC1C1CO1 + hydrogen atom, [H]	4.303
C-H	[CH]1CC=CC(C2CO2)C1 + hydrogen atom, [H]	4.276
C-H	[CH]1C=CC(C2CO2)CC1 + hydrogen atom, [H]	3.638
C-H	C1=C[C](C2CO2)CCC1 + hydrogen atom, [H]	3.520
C-C	[CH]1C=CCCC1 + [CH]1CO1	3.484

CN1CCC(C2CC2)CC1=O:

bond	radicals formed	enthalpy of homolysis (eV)
C-H	CN1CCC(C2[CH]C2)CC1=O + hydrogen atom, [H]	4.720
C-H	CN1CCC([C]2CC2)CC1=O + hydrogen atom, [H]	4.626
C-H	CN1C[CH]C(C2CC2)CC1=O + hydrogen atom, [H]	4.325
C-C	CN1CC[CH]CC1=O + [CH]1CC1	4.267
C-H	CN1CC[C](C2CC2)CC1=O + hydrogen atom, [H]	4.172
C-H	CN1CCC(C2CC2)[CH]C1=O + hydrogen atom, [H]	4.084
C-H	[CH2]N1CCC(C2CC2)CC1=O + hydrogen atom, [H]	4.054
C-N	methyl radical, [CH3] + O=C1CC(C2CC2)CC[N]1	3.981
C-H	CN1[CH]CC(C2CC2)CC1=O + hydrogen atom, [H]	3.936

O=Cc1cnccc1C1CC1:

bond	radicals formed	enthalpy of homolysis (eV)
C-C	O=Cc1[c]ccnc1 + [CH]1CC1	4.895
C-H	O=Cc1cnc[c]c1C1CC1 + hydrogen atom, [H]	4.881
C-H	O=Cc1cnccc1C1[CH]C1 + hydrogen atom, [H]	4.703
C-H	O=Cc1cn[c]cc1C1CC1 + hydrogen atom, [H]	4.674
C-H	O=Cc1[c]nccc1C1CC1 + hydrogen atom, [H]	4.636
C-H	O=Cc1cnccc1[C]1CC1 + hydrogen atom, [H]	4.244
C-C	formyl radical, [CH]=O + [c]1cnccc1C1CC1	4.197
C-H	O=[C]c1cnccc1C1CC1 + hydrogen atom, [H]	3.908

C#Cc1cccc(S(=O)(=O)NC)c1:

bond	radicals formed	enthalpy of homolysis (eV)
C-C	[C]#C + CNS(=O)(=O)c1c[c]ccc1	6.052
C-H	[C]#Cc1cccc(S(=O)(=O)NC)c1 + hydrogen atom, [H]	5.721
C-H	C#Cc1[c]c(S(=O)(=O)NC)ccc1 + hydrogen atom, [H]	5.006
C-H	C#Cc1cc[c]c(S(=O)(=O)NC)c1 + hydrogen atom, [H]	4.971
C-H	C#Cc1[c]ccc(S(=O)(=O)NC)c1 + hydrogen atom, [H]	4.960
C-H	C#Cc1c[c]cc(S(=O)(=O)NC)c1 + hydrogen atom, [H]	4.915
N-H	C#Cc1cccc(S(=O)(=O)[N]C)c1 + hydrogen atom, [H]	4.380
C-H	C#Cc1cccc(S(=O)(=O)N[CH2])c1 + hydrogen atom, [H]	4.160
C-N	C#Cc1cccc(S([NH])(=O)=O)c1 + methyl radical, [CH3]	3.852
C-S	C#Cc1c[c]ccc1 + CN[S](=O)=O	3.670
N-S	C#Cc1cccc([S](=O)=O)c1 + C[NH]	3.239